Tautomers (calculated, isolated molecules, 298.15 K, ±0.4 to 0.9 kcal/mol)

tautomer A                                  tautomer B                                  ΔH (A to B) (kcal/mol)  ΔG (A to B) (kcal/mol)  B at equilibrium (%)
CC(OB(OC#N)c1cn(C=O)cn1)C(C#N)=[N+]([O-])O  CC(OB(OC#N)c1cn(C=O)cn1)C(C#N)[N+](=O)[O-]  -6.2                    -6.1                    >99
O=Cc1cnc(=S)[nH]c1                          O=Cc1cnc(S)nc1                              -6.0                    -6.1                    >99
O=CC1C=NC(=S)N=C1                           O=Cc1cnc(S)nc1                              -33.5                   -33.3                   >99
OC=C1C=NC(=S)N=C1                           O=Cc1cnc(S)nc1                              -29.3                   -29.4                   >99
CN(CBr)C(O)=CC(C)(C)C                       CN(CBr)C(=O)CC(C)(C)C                       -22.6                   -22.9                   >99
C=C(O)OC1CCCC1OC                            COC1CCCC1OC(C)=O                            -26.1                   -27.1                   >99
C=CCCC(C=[N+]([O-])O)Cc1ccccc1              C=CCCC(Cc1ccccc1)C[N+](=O)[O-]              -12.0                   -11.5                   >99
CN(C)c1cc2c(o1)CC(=O)C=C2                   CN(C)c1cc2ccc(O)cc2o1                       -14.9                   -14.2                   >99